Conformers of CSNC(=O)NC(C)C (computed, gas phase, atoms numbered as in the SMILES, hydrogens last, from a machine-learned potential, ±0.004 eV)

conformer: shape, ΔE (eV)
1: C1-S2-N3-C4 79°; S2-N3-C4-O5 -172°; N3-C4-N6-C7 169°; C4-N6-C7-C8 161°, 0.000
2: C1-S2-N3-C4 -79°; S2-N3-C4-O5 169°; N3-C4-N6-C7 -175°; C4-N6-C7-C8 -81°, 0.010
3: C1-S2-N3-C4 77°; S2-N3-C4-O5 -168°; N3-C4-N6-C7 178°; C4-N6-C7-C8 79°, 0.011
4: C1-S2-N3-C4 -67°; S2-N3-C4-O5 -2°; N3-C4-N6-C7 172°; C4-N6-C7-C8 -73°, 0.152
5: C1-S2-N3-C4 -68°; S2-N3-C4-O5 -1°; N3-C4-N6-C7 174°; C4-N6-C7-C8 78°, 0.167